## Reaction enthalpies from bond strengths, computed (isolated molecules, 298.15 K, bond dissociation enthalpies in kJ/mol, ±2 kJ/mol)

C=Cc1cnc(C(F)(F)F)nc1 + ammonia, N -> NC(F)(F)F + C=Cc1cncnc1; broken C-C in C=Cc1cnc(C(F)(F)F)nc1 435, N-H in ammonia, N 449; formed C-N in NC(F)(F)F 436, C-H in C=Cc1cncnc1 457; ΔH 884 - 893 = -9 kJ/mol